**Conformers, computed (isolated molecules, atoms numbered as in the SMILES, hydrogens last, from a machine-learned potential, ±0.004 eV)**

CN(C)CC(=O)O/N=C/S:

conformer	shape	ΔE (eV)
1	C1-N2-C4-C5 -65°; N2-C4-C5-O6 1°; C4-C5-O7-N8 180°; C5-O7-N8-C9 179°; N8-C9-S10-H20 0°	0.000
2	C1-N2-C4-C5 -66°; N2-C4-C5-O6 0°; C4-C5-O7-N8 -1°; C5-O7-N8-C9 180°; N8-C9-S10-H20 0°	0.016
3	C1-N2-C4-C5 -60°; N2-C4-C5-O6 -71°; C4-C5-O7-N8 -178°; C5-O7-N8-C9 180°; N8-C9-S10-H20 0°	0.033
4	C1-N2-C4-C5 168°; N2-C4-C5-O6 -3°; C4-C5-O7-N8 180°; C5-O7-N8-C9 -179°; N8-C9-S10-H20 0°	0.034

O=Cc1ccccc1OC(=O)c1ccc2cc[nH]c2c1:

conformer	shape	ΔE (eV)
1	O1-C2-C3-C4 0°; C7-C8-O9-C10 -78°; C8-O9-C10-O11 -1°; O9-C10-C12-C13 -1°	0.000
2	O1-C2-C3-C4 -2°; C7-C8-O9-C10 -66°; C8-O9-C10-O11 -2°; O9-C10-C12-C13 179°	0.003
3	O1-C2-C3-C4 2°; C7-C8-O9-C10 89°; C8-O9-C10-O11 2°; O9-C10-C12-C13 180°	0.006
4	O1-C2-C3-C4 -178°; C7-C8-O9-C10 -114°; C8-O9-C10-O11 8°; O9-C10-C12-C13 4°	0.021
5	O1-C2-C3-C4 -4°; C7-C8-O9-C10 34°; C8-O9-C10-O11 -131°; O9-C10-C12-C13 -163°	0.252